Relaxed molecules, computed positions (Å). Atoms in the order of the SMILES, hydrogens last

**CC(C)CC(=O)NCc1ccc([N+](=O)[O-])cc1**

atom x y z
C1 1.961 1.021 3.936
C2 1.655 0.425 2.569
C3 0.187 0.029 2.463
C4 2.033 1.415 1.469
C5 1.890 0.798 0.097
O6 2.485 -0.219 -0.221
N7 1.058 1.448 -0.762
C8 0.781 0.931 -2.088
C9 -0.405 0.001 -2.116
C10 -0.305 -1.273 -1.547
C11 -1.395 -2.129 -1.547
C12 -2.581 -1.696 -2.124
N13 -3.736 -2.602 -2.133
O14 -3.592 -3.709 -1.635
O15 -4.773 -2.195 -2.636
C16 -2.712 -0.444 -2.698
C17 -1.610 0.402 -2.688
H18 3.014 1.287 4.024
H19 1.724 0.316 4.731
H20 1.370 1.923 4.103
H21 2.268 -0.467 2.421
H22 -0.077 -0.692 3.235
H23 -0.454 0.905 2.594
H24 -0.042 -0.418 1.494
H25 1.427 2.321 1.559
H26 3.079 1.706 1.578
H27 0.503 2.206 -0.408
H28 0.614 1.772 -2.759
H29 1.677 0.403 -2.411
H30 0.634 -1.581 -1.108
H31 -1.341 -3.118 -1.118
H32 -3.653 -0.152 -3.139
H33 -1.690 1.385 -3.136

**N#Cc1ccc(/C=N\N)cc1**

atom x y z
N1 4.545 1.231 0.166
C2 3.410 1.016 0.095
C3 2.002 0.754 0.007
C4 1.550 -0.446 -0.543
C5 0.189 -0.703 -0.621
C6 -0.739 0.237 -0.157
C7 -2.198 0.040 -0.246
N8 -2.881 -1.037 -0.103
N9 -2.227 -2.221 0.140
C10 -0.270 1.446 0.367
C11 1.087 1.705 0.461
H12 2.264 -1.167 -0.912
H13 -0.156 -1.622 -1.070
H14 -2.795 0.925 -0.431
H15 -1.372 -2.129 0.677
H16 -2.872 -2.853 0.586
H17 -0.981 2.187 0.707
H18 1.444 2.635 0.879